**Geometry (computed, isolated molecules, Å, at the energy minimum)**

**CC(C)[C@H]1CCC[C@H]2CSCS[C@H]2CC1, C13H24S2**

Rotational constants (GHz): 1.020, 0.246, 0.221

39
C13H24S2
H -0.22 0.21 -4.09
C 0.87 -0.94 -0.13
H 1.19 0.97 2.03
C 0.72 -2.73 -2.54
H -1.22 -0.35 -0.13
H -1.24 1.90 0.47
H -0.75 1.01 -1.69
H -0.20 -1.44 -4.69
C 0.27 -0.75 -3.98
H 1.32 -0.64 -4.27
H 1.27 -1.95 -0.11
C -0.19 2.03 0.77
S -2.23 -0.30 2.51
C -0.32 1.84 3.24
C 0.11 1.10 1.96
H 0.73 2.99 -0.88
C 0.18 -1.30 -2.56
H -1.30 2.31 3.10
H 0.39 2.63 3.48
H 0.26 -3.32 -3.33
H -0.13 3.05 1.16
H -0.88 -1.34 -2.28
C -1.92 -0.13 4.29
H 1.95 -0.35 -1.86
C 0.34 1.04 -1.61
C -0.52 -0.30 1.90
H 1.76 1.79 -0.15
H -1.82 -1.11 4.74
H 0.04 -0.96 2.57
H 0.53 -3.24 -1.60
C -0.53 -0.92 0.50
S -0.41 0.78 4.70
C 0.73 1.98 -0.46
H 1.80 -2.73 -2.71
H -0.94 -1.93 0.57
C 0.90 -0.39 -1.55
H 0.69 1.49 -2.54
H 1.55 -0.35 0.47
H -2.79 0.37 4.70

**CC(C)[C@H]1CCC[C@H]2N[C@H](C(F)F)C[C@H]2CC1, C14H25F2N**

Rotational constants (GHz): 0.780, 0.232, 0.217

42
C14H25F2N
C -0.29 1.77 0.07
H 0.04 2.80 0.19
H -1.75 -0.51 3.34
H -2.97 -1.48 -1.02
C 0.35 -0.56 3.74
H 1.78 1.60 -4.03
H 0.28 -1.08 4.70
C -1.30 -0.41 -1.79
H 1.28 -0.87 3.26
H 0.41 0.50 3.94
C -1.96 -1.21 -0.68
C 3.12 0.62 -2.74
H 0.02 -0.91 0.93
H -1.27 1.83 -0.40
H -2.60 0.42 0.58
H 3.22 0.16 -1.75
C 1.20 2.04 -1.97
H -1.08 1.69 2.06
C -0.98 -2.45 2.82
C -0.77 -0.34 1.45
C 1.72 1.12 -3.05
N 0.73 0.07 -3.05
C 0.21 -0.16 -1.68
H 0.61 1.25 1.92
H 1.95 2.74 -1.59
C -2.10 -0.55 0.69
H -1.80 -2.78 2.19
H -1.43 -0.97 -2.72
H 0.37 2.62 -2.37
H -1.42 -2.16 -0.55
F 3.49 -0.31 -3.67
H -1.82 0.54 -1.96
C -0.85 -0.93 2.87
H 0.66 -1.06 -1.24
H -1.14 -2.86 3.82
C 0.69 1.08 -0.88
H 1.55 0.77 -0.28
H -2.76 -1.16 1.30
H -0.06 -2.88 2.42
C -0.37 1.13 1.45
H 1.04 -0.78 -3.50
F 4.01 1.64 -2.83